A distorted molecule, computed positions (Å), relaxed positions (Å), forces (eV/Å, ±0.009) and work on the way back, half of force times distance (eV). Atoms in the order of the SMILES, hydrogens last

O=C(Br)/C=C/[C@H](O)[C@@H]1CO1:

atom x y z x0 y0 z0 Fx Fy Fz work
O1 -4.04 -0.02 1.17 -4.09 0.06 1.20 -1.34 -0.67 1.24 0.03
C2 -2.91 0.20 1.44 -2.95 0.31 1.41 0.21 1.17 -2.85 0.10
Br3 -2.34 0.79 3.26 -2.38 0.75 3.25 -0.21 -0.38 -0.43 0.01
C4 -1.99 0.35 0.25 -1.89 0.34 0.39 7.97 4.77 15.38 1.45
C5 -0.60 0.61 0.69 -0.60 0.61 0.62 -2.88 0.15 -5.02 0.18
C6 0.42 0.70 -0.55 0.45 0.61 -0.44 -2.19 -7.14 3.81 0.50
O7 -0.16 0.30 -1.74 -0.04 0.28 -1.71 -0.17 4.60 -0.30 -0.06
C8 1.56 -0.37 -0.10 1.58 -0.32 -0.05 -2.68 7.46 4.23 0.27
C9 2.45 -0.85 -1.02 2.49 -0.87 -1.05 6.15 -1.22 -1.19 0.15
O10 1.40 -1.59 -0.47 1.41 -1.66 -0.52 -1.59 -5.85 -1.96 0.25
H11 -2.15 -0.04 -0.55 -2.24 0.11 -0.61 -2.57 -4.29 -9.91 0.09
H12 -0.19 0.88 1.66 -0.28 0.85 1.63 -0.74 -0.17 -0.27 0.04
H13 0.90 1.54 -0.50 0.86 1.63 -0.51 2.35 5.43 -0.62 0.20
H14 -0.05 -0.59 -1.73 -0.06 -0.68 -1.75 0.26 -4.49 -0.36 0.20
H15 1.78 -0.24 0.97 1.92 -0.25 0.98 0.36 0.24 -0.42 0.02
H16 2.35 -0.55 -2.05 2.36 -0.57 -2.08 -0.07 -0.15 -0.38 0.01
H17 3.56 -1.15 -0.67 3.47 -1.20 -0.75 -2.85 0.56 -0.94 0.15

Sum of the work: 3.59 eV. Energy above the relaxed shape: 3.68 eV